Molecules relaxed and distorted, calculated positions (Å). Atoms in the order of the SMILES, hydrogens last

CC(=O)N/C=C/OCC(C)C

Relaxed:
26
positions
C -0.27 0.62 -5.09
C -0.16 0.02 -3.71
O -0.16 -1.19 -3.53
N -0.05 0.91 -2.69
C 0.07 0.49 -1.35
C 0.21 1.37 -0.35
O 0.33 1.08 0.97
C 0.27 -0.30 1.31
C 0.43 -0.43 2.81
C 0.45 -1.91 3.18
C -0.68 0.30 3.55
H -0.36 1.71 -5.07
H -1.13 0.19 -5.59
H 0.62 0.35 -5.66
H -0.06 1.89 -2.90
H 0.03 -0.58 -1.23
H 0.25 2.43 -0.52
H -0.69 -0.71 0.98
H 1.07 -0.84 0.79
H 1.39 0.01 3.08
H 1.24 -2.44 2.65
H 0.61 -2.04 4.25
H -0.50 -2.38 2.92
H -0.70 1.36 3.29
H -1.65 -0.12 3.29
H -0.55 0.21 4.63

1.00 eV higher:
26
positions
C -0.25 0.68 -5.06
C -0.15 0.03 -3.68
O -0.14 -1.21 -3.52
N -0.10 0.93 -2.68
C 0.05 0.53 -1.32
C 0.17 1.46 -0.38
O 0.29 1.07 0.95
C 0.29 -0.28 1.37
C 0.41 -0.47 2.83
C 0.40 -1.92 3.14
C -0.68 0.36 3.56
H -0.37 1.72 -5.14
H -1.19 0.18 -5.59
H 0.66 0.33 -5.65
H -0.11 1.94 -2.89
H 0.05 -0.58 -1.20
H 0.34 2.46 -0.50
H -0.66 -0.78 0.97
H 1.08 -0.85 0.84
H 1.37 0.03 3.05
H 1.24 -2.48 2.62
H 0.60 -2.01 4.21
H -0.58 -2.35 2.91
H -0.73 1.36 3.28
H -1.69 -0.13 3.30
H -0.55 0.23 4.62

C#CC[C@@H]1C=C1C(N)=O

Relaxed:
16
positions
C 1.77 1.80 1.22
C 1.65 0.64 0.91
C 1.43 -0.76 0.54
C -0.04 -1.12 0.64
C -0.69 -2.04 -0.36
C -0.98 -0.78 -0.48
C -1.67 0.30 -1.21
N -1.28 1.54 -0.82
O -2.51 0.08 -2.06
H 1.91 2.82 1.50
H 2.02 -1.40 1.19
H 1.78 -0.92 -0.48
H -0.43 -1.09 1.65
H -0.80 -3.05 -0.70
H -0.50 1.65 -0.19
H -1.64 2.33 -1.33

1.32 eV higher:
16
positions
C 1.89 1.79 1.24
C 1.66 0.54 0.96
C 1.43 -0.71 0.51
C -0.06 -1.13 0.60
C -0.72 -1.99 -0.41
C -1.00 -0.76 -0.54
C -1.71 0.37 -1.23
N -1.26 1.50 -0.82
O -2.51 0.14 -2.07
H 1.94 2.91 1.50
H 1.99 -1.35 1.20
H 1.76 -0.92 -0.54
H -0.49 -1.13 1.69
H -0.80 -3.05 -0.65
H -0.48 1.64 -0.18
H -1.68 2.38 -1.23

NCC(=O)NCc1cccs1

4.79 eV higher:
21
positions
N 2.65 0.99 1.72
C 1.23 1.52 1.97
C 0.26 0.33 1.47
O -0.99 0.64 2.02
N 0.68 -0.51 0.67
C -0.23 -1.40 0.31
C -0.91 -1.12 -0.93
C -1.94 -0.23 -1.26
C -2.04 0.11 -2.61
C -1.20 -0.53 -3.42
S -0.06 -1.53 -2.48
H 3.20 1.83 1.60
H 2.99 0.62 2.50
H 1.01 1.79 2.91
H 1.14 2.39 1.54
H 1.63 -0.64 0.55
H 0.37 -2.65 0.16
H -1.23 -1.71 0.98
H -2.48 0.19 -0.42
H -2.83 0.79 -3.05
H -1.14 -0.54 -4.51

Relaxed:
21
positions
N 2.61 0.99 1.75
C 1.25 1.45 2.00
C 0.19 0.43 1.60
O -0.98 0.58 1.91
N 0.65 -0.62 0.88
C -0.27 -1.56 0.27
C -0.83 -1.07 -1.03
C -1.86 -0.19 -1.23
C -2.07 0.10 -2.60
C -1.20 -0.55 -3.42
S -0.12 -1.53 -2.53
H 3.23 1.77 1.63
H 2.96 0.45 2.52
H 1.04 1.72 3.04
H 1.05 2.33 1.40
H 1.61 -0.55 0.57
H 0.24 -2.51 0.15
H -1.09 -1.70 0.98
H -2.42 0.23 -0.41
H -2.84 0.77 -2.97
H -1.14 -0.52 -4.50

O=[N+]([O-])Oc1ccccc1

Relaxed:
15
positions
O 1.27 -3.73 -0.22
N 1.12 -2.59 0.10
O 1.63 -1.94 0.96
O 0.13 -1.93 -0.72
C -0.08 -0.59 -0.36
C 0.67 0.39 -0.97
C 0.41 1.72 -0.66
C -0.59 2.04 0.25
C -1.34 1.03 0.85
C -1.09 -0.30 0.55
H 1.44 0.12 -1.68
H 0.99 2.51 -1.13
H -0.79 3.08 0.49
H -2.12 1.28 1.55
H -1.65 -1.10 1.00

0.25 eV higher:
15
positions
O 1.29 -3.75 -0.19
N 1.11 -2.61 0.13
O 1.64 -1.92 0.96
O 0.14 -1.88 -0.69
C -0.09 -0.60 -0.36
C 0.68 0.41 -0.96
C 0.43 1.69 -0.68
C -0.60 2.03 0.25
C -1.34 1.02 0.86
C -1.10 -0.30 0.58
H 1.46 0.11 -1.67
H 0.98 2.50 -1.11
H -0.76 3.08 0.50
H -2.13 1.27 1.57
H -1.64 -1.13 0.98

O=C(O)CCC(=S)c1ccco1

4.91 eV higher:
20
positions
O 0.12 2.55 1.65
C -1.17 2.27 1.58
O -1.96 2.67 2.41
C -1.65 1.75 0.26
C -0.69 0.75 -0.43
C -0.37 -0.46 0.23
S -1.20 -0.99 1.65
C 0.60 -1.16 -0.44
C 1.17 -2.43 -0.15
C 2.21 -2.91 -1.05
C 2.08 -1.61 -1.90
O 1.16 -0.82 -1.40
H -1.57 3.26 2.93
H -2.47 1.14 0.54
H -1.89 2.53 -0.41
H -1.00 0.51 -1.56
H 0.25 1.33 -0.63
H 0.96 -3.04 0.75
H 2.82 -3.72 -1.17
H 2.75 -1.57 -2.81

Relaxed:
20
positions
O 0.09 2.44 1.74
C -1.08 2.32 1.50
O -2.04 2.78 2.32
C -1.67 1.71 0.26
C -0.67 0.82 -0.46
C -0.35 -0.47 0.24
S -1.07 -0.96 1.63
C 0.65 -1.29 -0.39
C 1.22 -2.50 -0.07
C 2.16 -2.79 -1.10
C 2.09 -1.75 -1.97
O 1.19 -0.83 -1.57
H -1.58 3.18 3.07
H -2.58 1.17 0.52
H -1.96 2.54 -0.39
H -1.05 0.57 -1.46
H 0.26 1.36 -0.61
H 0.98 -3.07 0.81
H 2.79 -3.66 -1.18
H 2.61 -1.54 -2.89

CN(C)C/C=C\[C@@H]1CO1

Relaxed:
22
positions
C -2.28 1.03 1.77
N -1.00 1.25 1.13
C -1.19 1.89 -0.16
C -0.28 -0.01 0.99
C 1.13 0.22 0.56
C 1.78 -0.39 -0.44
C 1.23 -1.41 -1.34
C 2.10 -2.46 -1.88
O 1.72 -1.36 -2.69
H -2.14 0.58 2.75
H -2.80 1.98 1.89
H -2.93 0.36 1.18
H -1.80 1.27 -0.84
H -1.69 2.85 -0.02
H -0.23 2.07 -0.63
H -0.81 -0.68 0.30
H -0.28 -0.49 1.97
H 1.67 0.96 1.14
H 2.82 -0.13 -0.63
H 0.17 -1.63 -1.28
H 3.14 -2.48 -1.59
H 1.67 -3.41 -2.17

0.25 eV higher:
22
positions
C -2.24 1.01 1.73
N -1.01 1.26 1.13
C -1.18 1.90 -0.16
C -0.30 0.01 1.00
C 1.12 0.22 0.55
C 1.79 -0.39 -0.42
C 1.23 -1.40 -1.38
C 2.05 -2.44 -1.87
O 1.71 -1.36 -2.70
H -2.12 0.60 2.73
H -2.80 1.96 1.92
H -2.94 0.33 1.19
H -1.81 1.29 -0.85
H -1.71 2.84 0.00
H -0.23 2.02 -0.63
H -0.82 -0.70 0.30
H -0.27 -0.47 1.97
H 1.66 0.95 1.17
H 2.84 -0.15 -0.62
H 0.14 -1.60 -1.31
H 3.10 -2.42 -1.59
H 1.65 -3.41 -2.18

C=C[C@@H](CC)OC/C=C/S

0.31 eV higher:
24
positions
C -2.18 0.00 1.54
C -0.97 0.43 1.67
C -0.01 0.70 0.52
C 0.40 2.17 0.50
C 1.32 2.46 -0.70
O 1.13 -0.08 0.65
C 0.96 -1.51 0.46
C 0.56 -1.82 -0.91
C -0.55 -2.44 -1.23
S -1.11 -2.92 -2.81
H -2.61 -0.16 0.54
H -2.82 -0.18 2.35
H -0.61 0.58 2.68
H -0.54 0.45 -0.42
H -0.47 2.76 0.49
H 0.95 2.37 1.40
H 2.18 1.88 -0.70
H 1.58 3.50 -0.69
H 0.77 2.30 -1.64
H 1.91 -1.96 0.77
H 0.21 -1.86 1.14
H 1.30 -1.58 -1.69
H -1.27 -2.66 -0.47
H -0.07 -2.51 -3.51

Relaxed:
24
positions
C -2.21 -0.01 1.53
C -0.95 0.42 1.68
C -0.03 0.70 0.54
C 0.41 2.15 0.51
C 1.28 2.47 -0.70
O 1.16 -0.08 0.65
C 0.96 -1.47 0.47
C 0.59 -1.82 -0.93
C -0.56 -2.43 -1.24
S -1.13 -2.90 -2.82
H -2.62 -0.19 0.54
H -2.86 -0.18 2.38
H -0.55 0.59 2.67
H -0.53 0.45 -0.40
H -0.49 2.77 0.51
H 0.95 2.37 1.43
H 2.18 1.87 -0.70
H 1.56 3.52 -0.71
H 0.74 2.27 -1.63
H 1.91 -1.93 0.74
H 0.20 -1.85 1.16
H 1.29 -1.54 -1.71
H -1.27 -2.68 -0.46
H -0.05 -2.50 -3.50